Calculated conformers of COC(=O)CCc1cnc(CN)cn1 (gas phase, atoms numbered as in the SMILES, hydrogens last, ±0.4 kJ/mol):

| conformer | shape | relative energy (kJ/mol) |
| --- | --- | --- |
| 1 | C1-O2-C3-O4 -1°; O2-C3-C5-C6 168°; C3-C5-C6-C7 -68°; C5-C6-C7-C8 114°; N9-C10-C11-N12 -52° | 0.00 |
| 2 | C1-O2-C3-O4 0°; O2-C3-C5-C6 -168°; C3-C5-C6-C7 69°; C5-C6-C7-C8 -112°; N9-C10-C11-N12 51° | 2.41 |
| 3 | C1-O2-C3-O4 1°; O2-C3-C5-C6 -168°; C3-C5-C6-C7 71°; C5-C6-C7-C8 -107°; N9-C10-C11-N12 -52° | 2.62 |
| 4 | C1-O2-C3-O4 1°; O2-C3-C5-C6 -170°; C3-C5-C6-C7 69°; C5-C6-C7-C8 -120°; N9-C10-C11-N12 159° | 2.79 |
| 5 | C1-O2-C3-O4 -1°; O2-C3-C5-C6 164°; C3-C5-C6-C7 -70°; C5-C6-C7-C8 108°; N9-C10-C11-N12 112° | 4.48 |